Acidities (calculated, isolated molecules, 298.15 K, ±2 kJ/mol)

**CC(C)(C)CNC(=O)CC1CC1**

ion formed,atom,deprotonation enthalpy (kJ/mol)
CC(C)(C)C[N-]C(=O)CC1CC1,N,1497.2
CC(C)(C)CNC(=O)[CH-]C1CC1,C,1561.8

**CC(C)(C)CNC(=O)CCO**

ion formed,atom,deprotonation enthalpy (kJ/mol)
CC(C)(C)C[N-]C(=O)CCO,N,1463.4
CC(C)(C)CNC(=O)CC[O-],O,1482.5
CC(C)(C)CNC(=O)[CH-]CO,C,1542.4

**CC(C)(C)CNC(=O)CCl**

ion formed,atom,deprotonation enthalpy (kJ/mol)
CC(C)(C)C[N-]C(=O)CCl,N,1476.1
CC(C)(C)CNC(=O)[CH-]Cl,C,1534.7

**CC(C)(C)CNC(=O)CO**

ion formed,atom,deprotonation enthalpy (kJ/mol)
CC(C)(C)C[N-]C(=O)CO,N,1460.9
CC(C)(C)CNC(=O)C[O-],O,1500.6
CC(C)(C)CNC(=O)[CH-]O,C,1572.1

**CC(C)CC(=O)NCC#N**

ion formed,atom,deprotonation enthalpy (kJ/mol)
CC(C)CC(=O)[N-]CC#N,N,1434.5
CC(C)CC(=O)N[CH-]C#N,C,1501.6
CC(C)[CH-]C(=O)NCC#N,C,1518.7

**CC(C)CC(=O)NCC(=O)O**

ion formed,atom,deprotonation enthalpy (kJ/mol)
CC(C)CC(=O)NCC(=O)[O-],O,1387.6
CC(C)CC(=O)[N-]CC(=O)O,N,1414.6
CC(C)CC(=O)N[CH-]C(=O)O,C,1491.0

**CC(C)CC(=O)NCCN**

ion formed,atom,deprotonation enthalpy (kJ/mol)
CC(C)CC(=O)[N-]CCN,N,1488.5
CC(C)[CH-]C(=O)NCCN,C,1556.8
CC(C)CC(=O)NCC[NH-],N,1590.4